Geometry, computed (isolated molecules, Å, at the energy minimum):

31
C11H18OS
C 2.18 0.97 0.25
O -1.87 -1.69 0.06
C 0.12 -0.28 0.37
H 0.73 1.33 -1.91
H 2.91 -0.30 -1.40
C -1.76 0.29 -1.27
S -0.24 -2.47 2.06
H 0.68 -0.97 -1.61
H 2.68 1.78 -0.28
C 0.66 1.16 0.24
C -1.89 -2.22 1.35
H -2.84 0.22 -1.38
H 3.08 -1.03 0.18
C 2.42 -0.41 -0.43
C 0.22 1.82 -1.07
H -1.80 2.30 -0.50
C 1.03 -1.06 -0.58
H -1.56 2.20 -2.24
H -1.31 -0.27 -2.09
H 1.37 -0.76 2.09
H -2.36 -3.20 1.30
C -1.29 1.74 -1.29
H 1.04 -2.12 -0.35
H 0.32 1.78 1.07
H 2.57 0.97 1.27
H -1.90 0.20 0.85
H 0.55 2.85 -1.07
H -0.21 -0.11 2.50
C 0.32 -0.77 1.81
C -1.38 -0.35 0.05
H -2.46 -1.57 2.02

Structure: C1C[C@@H]2CCC[C@@]23CSCO[C@@H]3C1

31
C11H18OS
C 0.10 -0.14 -0.49
H -1.55 2.75 -2.59
H 0.87 0.54 2.17
H 0.56 -0.65 -2.57
C 0.19 -0.31 2.07
H 2.59 -1.46 -1.60
C 0.40 -1.02 0.75
H -1.25 2.94 -0.85
H -1.98 -0.59 -0.43
H 1.66 -2.92 -1.36
S 0.65 2.08 -2.04
O -1.80 1.06 -1.52
C -1.26 0.16 2.14
H -0.41 -1.84 -1.70
H 1.92 -2.57 0.97
H 2.56 -0.96 0.69
H 2.06 0.76 -0.71
C 1.70 -1.86 -1.11
H -0.34 -1.83 0.71
H -1.91 -0.72 2.18
C -1.12 2.28 -1.71
C 1.75 -1.64 0.42
H -1.44 0.72 3.06
C 1.03 1.07 -0.58
H -2.70 1.28 0.97
C -1.36 0.30 -0.39
H -1.09 1.96 0.99
C -1.64 1.02 0.93
C 0.42 -1.13 -1.61
H 0.98 1.70 0.31
H 0.41 -0.99 2.90

Structure: C1C[C@@H]2CCC[C@]23CSCO[C@@H]3C1

31
C11H18OS
H -0.19 -3.33 -0.24
H -0.76 1.70 -0.51
C 1.20 -0.42 -0.17
H -2.85 1.92 -0.64
C -0.53 -1.51 0.94
H 0.09 2.73 1.58
H 1.48 2.92 -0.30
H 1.30 1.06 -1.74
C 1.62 1.98 0.23
S -2.93 -0.47 -0.90
H 0.72 1.16 2.06
H -1.57 -1.83 1.00
C -0.68 1.11 0.42
C -1.15 -0.57 -1.29
H 2.54 2.08 0.81
H 2.43 -2.19 -0.47
H -3.92 1.12 0.54
C -2.94 1.08 0.05
H -0.89 0.14 -2.07
H 0.92 -3.14 1.10
H 1.16 -2.00 -1.66
C 0.43 1.77 1.20
C 0.40 -2.60 0.32
H 2.86 0.69 -1.02
O -1.95 1.18 1.04
H -1.02 -1.58 -1.69
C 1.40 -1.85 -0.61
C -0.33 -0.32 -0.01
C 1.80 0.82 -0.80
H -0.21 -1.24 1.94
H 1.57 -0.41 0.86

Structure: C1C[C@@H]2CCC[C@]23CSCO[C@H]3C1